Reaction energies, calculated (gas phase, 298.15 K, ±1.1 kcal/mol)

{"reaction": "C=CCOCCC1(S)c2cnnnc2C(N(C)C)C1NC + ClCl = C=CCOCCC1(S)c2cnnnc2C(Cl)(N(C)C)C1NC + Cl", "type": "chlorination of a saturated carbon", "delta_h_kcal_per_mol": -29.2, "gibbs_energy_of_reaction_kcal_per_mol": -28.2, "log10_k": 20.7}
{"reaction": "C=CCOc1cccc(CC2CCCCC2)n1 + C=CC=C = C1=CCC(COc2cccc(CC3CCCCC3)n2)CC1", "type": "Diels-Alder reaction with 1,3-butadiene", "delta_h_kcal_per_mol": -39.4, "gibbs_energy_of_reaction_kcal_per_mol": -23.9, "log10_k": 17.5}